Computed conformers (gas phase, atoms numbered as in the SMILES, hydrogens last, from a machine-learned potential, ±0.1 kcal/mol)

C[S@](=O)/C=C\C(=O)CF:

conformer: shape | relative energy (kcal/mol)
- 1: C1-S2-C4-C5 -89°; C4-C5-C6-O7 15°; C5-C6-C8-F9 -2° | 0.00
- 2: C1-S2-C4-C5 -89°; C4-C5-C6-O7 15°; C5-C6-C8-F9 -178° | 1.71
- 3: C1-S2-C4-C5 124°; C4-C5-C6-O7 -123°; C5-C6-C8-F9 -3° | 1.85
- 4: C1-S2-C4-C5 -118°; C4-C5-C6-O7 -151°; C5-C6-C8-F9 33° | 2.96

c1ccc(Cc2c[nH]c(-c3ccccc3)n2)cc1:

- 1: C3-C4-C5-C6 -88°; C4-C5-C6-C7 -1°; N8-C9-C10-C11 168° | 0.00
- 2: C3-C4-C5-C6 -56°; C4-C5-C6-C7 -98°; N8-C9-C10-C11 -169° | 0.67
- 3: C3-C4-C5-C6 -62°; C4-C5-C6-C7 -103°; N8-C9-C10-C11 2° | 0.69
- 4: C3-C4-C5-C6 116°; C4-C5-C6-C7 109°; N8-C9-C10-C11 -2° | 1.15

C=CCc1cccc(C=C)c1:

- 1: C1-C2-C3-C4 -1°; C2-C3-C4-C5 -90°; C7-C8-C9-C10 175° | 0.00
- 2: C1-C2-C3-C4 0°; C2-C3-C4-C5 -90°; C7-C8-C9-C10 7° | 0.02
- 3: C1-C2-C3-C4 0°; C2-C3-C4-C5 -91°; C7-C8-C9-C10 -8° | 0.02
- 4: C1-C2-C3-C4 -120°; C2-C3-C4-C5 -124°; C7-C8-C9-C10 2° | 0.07
- 5: C1-C2-C3-C4 -120°; C2-C3-C4-C5 57°; C7-C8-C9-C10 -179° | 0.08

NC(=O)CO/C=C\OC(F)(F)F:

- 1: H13-N1-C2-O3 1°; N1-C2-C4-O5 -12°; C2-C4-O5-C6 -84°; C4-O5-C6-C7 142°; C6-C7-O8-C9 -167° | 0.00
- 2: H13-N1-C2-O3 177°; N1-C2-C4-O5 -11°; C2-C4-O5-C6 -84°; C4-O5-C6-C7 158°; C6-C7-O8-C9 -155° | 0.17
- 3: H13-N1-C2-O3 -1°; N1-C2-C4-O5 -1°; C2-C4-O5-C6 178°; C4-O5-C6-C7 175°; C6-C7-O8-C9 -158° | 0.17
- 4: H13-N1-C2-O3 -178°; N1-C2-C4-O5 -10°; C2-C4-O5-C6 -84°; C4-O5-C6-C7 15°; C6-C7-O8-C9 143° | 1.10
- 5: H13-N1-C2-O3 0°; N1-C2-C4-O5 -2°; C2-C4-O5-C6 -179°; C4-O5-C6-C7 -5°; C6-C7-O8-C9 178° | 1.43

C=C[C@]1(C=O)CCCC[C@H]1[C@H](C)C1CCCCC1:

- 1: C1-C2-C3-C4 25°; C2-C3-C4-O5 -115°; C9-C10-C11-C12 25°; C10-C11-C13-C14 63°; C2 on C3 equatorial; C4 on C3 axial; C11 on C10 equatorial; C11 on C13 equatorial | 0.00
- 2: C1-C2-C3-C4 -160°; C2-C3-C4-O5 -2°; C9-C10-C11-C12 -54°; C10-C11-C13-C14 76° | 4.31
- 3: C1-C2-C3-C4 125°; C2-C3-C4-O5 -140°; C9-C10-C11-C12 38°; C10-C11-C13-C14 165° | 4.75
- 4: C1-C2-C3-C4 162°; C2-C3-C4-O5 -11°; C9-C10-C11-C12 -154°; C10-C11-C13-C14 101°; C2 on C3 equatorial; C4 on C3 axial; C11 on C10 equatorial; C11 on C13 equatorial | 5.43
- 5: C1-C2-C3-C4 17°; C2-C3-C4-O5 -125°; C9-C10-C11-C12 -147°; C10-C11-C13-C14 -180°; C2 on C3 equatorial; C4 on C3 axial; C11 on C10 equatorial; C11 on C13 equatorial | 5.50

C=C[C@]1(C=O)CCCC[C@@H]1[C@@H](C)C1CCCCC1:

- 1: C1-C2-C3-C4 117°; C2-C3-C4-O5 1°; C9-C10-C11-C12 -27°; C10-C11-C13-C14 172°; C2 on C3 axial; C4 on C3 equatorial; C11 on C10 equatorial; C11 on C13 equatorial | 0.00
- 2: C1-C2-C3-C4 44°; C2-C3-C4-O5 -134°; C9-C10-C11-C12 9°; C10-C11-C13-C14 158°; C2 on C3 axial; C4 on C3 equatorial; C11 on C10 equatorial; C11 on C13 equatorial | 0.99
- 3: C1-C2-C3-C4 -18°; C2-C3-C4-O5 -22°; C9-C10-C11-C12 -26°; C10-C11-C13-C14 170°; C2 on C3 axial; C4 on C3 equatorial; C11 on C10 equatorial; C11 on C13 equatorial | 1.30
- 4: C1-C2-C3-C4 -41°; C2-C3-C4-O5 104°; C9-C10-C11-C12 -27°; C10-C11-C13-C14 168°; C2 on C3 equatorial; C4 on C3 axial; C11 on C10 axial; C11 on C13 equatorial | 2.64
- 5: C1-C2-C3-C4 110°; C2-C3-C4-O5 127°; C9-C10-C11-C12 -48°; C10-C11-C13-C14 36°; C2 on C3 axial; C4 on C3 equatorial; C11 on C10 equatorial; C11 on C13 axial | 3.50